# Calculated geometry (gas phase, Å, at the energy minimum)

25
C11H10ClFO2
H 1.8954 -0.7724 1.6279
H 0.5717 3.2069 -1.8015
H -0.8107 2.4108 -2.5890
H 1.8661 -3.1298 0.8215
C -0.1713 0.9605 1.8018
F -0.2527 -4.3666 0.0312
C -0.2409 -3.0978 0.4696
C 0.3565 1.7606 0.6402
C 0.9529 1.1865 -2.3368
O 1.4779 2.2128 0.5731
H -2.3440 -2.8671 0.1825
H 1.3173 1.3873 -3.3386
C -0.2169 -0.4887 1.3739
O -1.8018 1.9830 -0.3250
H -2.3238 -0.5045 0.9773
C -1.4297 -2.3936 0.5070
C -1.4081 -1.0795 0.9598
C -0.6111 1.9869 -0.5329
H 1.7933 1.0788 -1.6593
C 0.0022 2.2778 -1.8792
C 0.9640 -1.2291 1.3187
C 0.9615 -2.5426 0.8685
Cl 0.1206 -0.3946 -2.3907
H -1.1699 1.3096 2.0561
H 0.5014 1.1048 2.6440
SMILES: O=C(CCCl)C(=O)Cc1ccc(F)cc1

22
C9H9ClO3
C -0.9706 0.8069 -1.2737
H 2.0075 2.4636 -1.8719
Cl 2.0575 0.2727 -1.0274
C -0.0222 1.7416 -1.9827
C -1.6821 -0.1111 1.0408
O 0.4699 -0.6904 1.9805
H -2.0085 0.2554 2.0117
H -2.5047 -0.6067 0.5288
H -0.4873 2.7298 -2.0211
H 2.2850 -1.5221 2.5170
H 1.2036 2.3294 -0.2963
C 0.9923 -2.6782 1.1100
C 1.3135 1.8795 -1.2769
O -1.1014 2.1944 0.6461
C 1.4023 -1.6781 1.9260
C -0.2910 -2.2827 0.6140
C -0.5603 -1.0780 1.1755
C -1.2348 1.0721 0.2157
O -1.5811 -0.0749 -1.8307
H -0.9243 -2.8108 -0.0764
H 0.1042 1.3680 -2.9961
H 1.5327 -3.5803 0.8869
SMILES: O=C(CCCl)C(=O)Cc1ccco1

22
C7H11FO3
C 0.5213 1.1071 1.6711
H -0.0704 1.5537 2.4694
C 0.6928 2.0815 0.5037
H 0.5947 -2.0550 -2.3543
H -1.3659 2.7069 0.5255
H 1.2534 -3.2639 -1.2415
O 1.6559 -0.8492 -0.0859
H 1.3965 1.6755 -0.2215
H 1.1146 3.0122 0.8844
C -0.3648 -2.0893 -0.4230
H -1.9417 1.2806 -1.1192
H -1.2948 -1.6271 -0.7545
C -0.1560 -0.1879 1.3060
O -1.1319 -0.6199 1.8774
F -0.4981 -3.7261 -2.1142
H -0.4704 3.1819 -0.9307
C 0.4933 -1.0309 0.2044
C -0.6105 2.3853 -0.1971
H 1.5067 0.8573 2.0690
O -1.0278 1.1847 -0.8470
H -0.6411 -2.8115 0.3472
C 0.3442 -2.7658 -1.5693
SMILES: O=C(CCF)C(=O)CCCO

26
C9H14O3
C 0.2288 -0.9384 -0.1926
H 3.1091 -2.5217 2.5796
H -1.1190 3.0561 -0.3812
O -0.5352 0.7575 -2.3127
C 1.4546 -1.0347 2.1341
H 1.5074 -2.9343 3.2166
O -0.9067 3.5149 -3.0221
C 0.5194 -1.6814 1.0879
H 2.1894 -0.3914 1.6465
O -1.0676 0.6292 1.0872
H -0.4131 -1.9773 1.5703
C 1.4931 -2.8791 1.0305
H 1.0720 -3.8775 0.9363
H -0.4449 2.7216 -3.3058
H 2.2384 -2.7308 0.2477
C -2.0581 3.0782 -2.3275
H -0.2804 -1.5711 -0.9257
H 0.9951 -0.4927 2.9558
H -2.6073 2.1517 -0.4394
C -1.7133 2.3955 -1.0171
C -0.9286 1.1328 -1.2274
H -2.6542 3.9662 -2.1303
C 2.0392 -2.4382 2.4065
H 1.1535 -0.6241 -0.6857
C -0.6179 0.2846 0.0175
H -2.6539 2.4043 -2.9490
SMILES: O=C(CCO)C(=O)CC1CCC1